**Geometry, calculated (gas phase, Å, at the energy minimum)**

37
C12H20N4O
H -1.1127 2.6193 3.3102
H -1.9193 1.0986 2.9996
H 1.6428 -1.3867 -0.2686
C -0.7160 -0.0591 -2.4400
C 0.6324 0.3569 1.6459
H -0.0622 -0.4640 1.4229
C -1.0574 1.7043 2.7237
H 2.7470 0.6730 1.7022
C -1.6304 -2.3420 -2.0075
H 0.2677 2.0126 -1.3902
H 0.1801 -0.4853 -2.9014
H 0.1399 0.1780 3.7783
C 2.2548 -0.5111 -0.0348
H -2.7708 -0.5616 -2.1427
N -0.9876 -3.8662 -0.5790
H -2.1048 -1.1535 -3.6632
C 0.2996 1.5175 0.7111
H 2.0151 0.3259 -2.0178
N -1.0755 -2.5459 -0.8044
H 1.0397 2.3033 0.9088
C 0.2525 0.9345 3.0030
H 2.5614 1.4750 -0.8178
H 2.2804 -0.9800 2.0798
C 0.4592 1.1430 -0.7493
C 2.0532 -0.1307 1.4335
C 1.8834 0.6325 -0.9792
H -1.2389 3.0477 0.9778
C -1.0670 1.9951 1.1990
N -1.4866 -4.4382 -1.6211
H 1.0379 1.6228 3.3255
H -1.8497 1.4220 0.7030
N -1.8972 -3.5163 -2.5357
C -1.8892 -1.0061 -2.6070
O -0.5199 0.1481 -1.0535
H -0.7176 -1.8529 -0.1677
H 3.2896 -0.8053 -0.2123
H -0.9339 0.8946 -2.9308

Structure: C1C[C@@H]2CCC[C@@H](OCCc3nnn[nH]3)[C@H]2C1

37
C12H20N4O
H -2.5435 -0.0972 1.6466
H -0.4203 0.2346 -2.3349
H -2.1138 0.7474 -2.2049
H 0.4201 2.9333 1.1026
C 0.8319 1.9293 1.2359
H 1.0145 -0.9701 0.7924
N 0.4643 -3.8755 -1.8251
H 2.8857 2.2721 1.9189
H 0.5003 1.5342 -0.8286
H 2.6152 2.5517 0.2033
H 1.5128 -0.6024 -0.8439
C -1.4234 -0.0854 -2.0375
H -0.9629 -0.8416 1.8188
N -0.3671 -2.8520 -1.5763
N 0.4326 -4.0564 -3.1015
C -1.8457 -1.2878 -2.8604
C -1.0766 1.1309 2.6751
C 2.3481 1.9082 1.0431
O -1.4475 -0.4656 -0.6737
N -0.4010 -3.1624 -3.7014
H -1.3587 0.7721 3.6651
H -1.6291 2.0603 2.5064
C 2.6776 0.4401 0.7093
H -0.4951 -2.4562 -0.6595
C 0.4193 1.4107 2.6113
C 0.3618 0.9920 0.1116
C 1.3709 -0.1677 0.1448
H 2.9912 -0.0969 1.6032
H 0.7093 2.1382 3.3714
H 3.4967 0.3684 -0.0032
C -1.4726 0.1046 1.6200
H -1.9021 -1.0210 -3.9138
C -0.8882 -2.4184 -2.7324
H 0.9642 0.4889 2.8365
H -1.7269 1.4599 -0.0101
H -2.8380 -1.6071 -2.5393
C -1.1041 0.5868 0.2301

Structure: C1C[C@@H]2CCC[C@H](OCCc3nnn[nH]3)[C@@H]2C1

29
C11H18
H -2.9200 1.2580 1.8064
C -1.0084 1.9213 1.0343
H -0.3062 1.5939 -0.9965
H 3.1217 0.9828 -0.1700
C 1.0316 0.4049 0.2304
H 0.7272 -1.0671 -2.2277
H -1.1247 -0.5782 1.9323
H 2.0372 1.1183 -1.5457
H -1.3236 2.9585 0.9005
C -1.7266 -0.3958 1.0468
H -0.5770 1.8611 2.0388
C 0.1109 1.6269 0.0146
H 1.1580 -2.5827 -1.4349
H 1.3403 0.4154 1.2791
C 1.1790 -1.4984 -1.3289
C 2.5768 -0.9201 -1.1342
H -1.9639 -2.5869 0.9362
H 3.0957 -1.4720 -0.3466
H -3.1088 -1.6919 -0.1603
C 2.2803 0.5064 -0.6724
C 0.4252 -1.0113 -0.0919
H 3.1959 -0.9585 -2.0297
H 0.6623 -1.6779 0.7426
H -1.3745 -0.3292 -1.0841
C -2.1844 -1.6751 0.3998
H -2.7938 1.1648 0.0521
C -1.0591 -0.8724 -0.2001
C -2.2453 1.0083 0.9844
H 0.7740 2.4970 0.0247

Structure: C1C[C@@H]2CCC[C@@H]2[C@H]2C[C@@H]2C1

29
C11H18
C -0.1824 -0.8192 -2.1213
H 2.6953 -1.3639 0.2779
H -1.5304 -0.0403 1.2523
C 0.9776 -1.0286 1.6404
H -1.7142 0.0111 -3.4575
H 1.8594 0.8250 1.0802
C -0.0018 1.2383 2.0868
H -2.1376 1.8690 -1.5851
C 1.8369 -1.8502 0.7219
H -0.3572 1.0877 -3.1274
C 1.2815 0.4204 1.9132
H 1.9110 0.5215 2.7993
C 0.3696 -0.2905 -0.7813
H -0.8408 -1.6707 -1.9304
C -1.0113 0.3299 -2.6891
H 0.6065 -1.1629 -2.7891
H 1.3714 0.1043 -0.9576
C -0.5581 0.9157 -0.3993
H -1.8675 1.6700 1.1162
H 0.5147 -1.5627 2.4615
H 1.9731 -2.8970 0.9481
H -2.4692 0.2031 -1.1109
C -1.6824 0.8894 -1.4403
H 0.0177 1.8342 -0.5581
H -0.4209 1.0533 3.0788
C 0.4784 -1.3794 0.2651
H 0.2466 2.3019 2.0489
C -1.0701 0.9267 1.0357
H -0.2957 -2.1359 0.2212

Structure: C1C[C@@H]2CCC[C@@H]2[C@H]2C[C@H]2C1

29
C11H18
H -1.5309 -0.6741 0.0257
H -2.0189 -0.4420 2.4113
C -0.6732 1.3892 -1.3073
H 0.5284 1.7349 -3.0508
H -1.2608 -2.6975 2.2632
H -0.1492 -2.8337 0.2060
H -0.3893 0.1414 2.7198
H 0.1597 -2.1094 3.0959
C -0.6650 1.2597 0.1823
C 1.1201 -0.7412 -1.1048
C 1.6703 0.6390 -1.5409
H 0.3590 -1.0991 -1.8041
H 1.9496 -1.4499 -1.1787
C -0.7694 -0.1649 0.6296
H -2.6880 1.9055 -0.5677
H 0.1535 1.7940 0.6572
C 0.6346 1.7169 -1.9645
H 2.3774 0.4875 -2.3581
C -0.4437 -1.9806 2.1987
H 1.3432 -2.7205 1.1279
H 2.2581 1.0255 -0.7046
C -0.9809 -0.5308 2.0946
H -1.1635 0.5441 -1.7758
H -1.4779 3.2436 -0.3269
H 0.9931 2.7033 -1.6646
C 0.5916 -0.8197 0.3336
C -1.6480 2.1878 -0.4843
H 1.3198 -0.2930 0.9671
C 0.4001 -2.2159 0.9202

Structure: C1C[C@@H]2CCC[C@H]2[C@@H]2C[C@H]2C1

36
C12H22N2
H -0.3125 1.1608 2.4962
C 1.1900 3.1706 -0.5530
N 0.2379 1.9596 -2.3557
H -0.0859 -0.6307 -2.4065
H 2.2807 3.1769 -0.4919
H -0.7730 2.0332 -2.3061
H -0.8690 3.0043 0.9624
H 1.5406 3.4232 -2.5576
H -1.6202 -0.9017 2.3604
C 0.6354 1.8434 -0.0263
H -2.0180 1.3746 2.1842
C -0.1615 -2.7408 -0.8149
C 0.2999 -3.5873 0.3621
C 0.0463 -1.2260 1.0742
H 0.5846 -2.8892 2.4271
C -0.0484 -2.7010 1.5605
H 1.3106 1.4344 0.7278
H -2.0041 -0.6270 0.6862
C 0.3567 -1.3509 -0.4470
H 1.3788 -3.7414 0.2943
C -0.1427 -0.2586 -1.3806
H 1.7180 0.7676 -1.5337
H -1.0759 -2.9085 1.8658
H -1.2553 -2.7272 -0.8629
C 0.6717 1.0165 -1.3219
H -1.5288 1.8956 -0.2034
H 0.2108 -3.0798 -1.7815
H -0.1728 -4.5667 0.4141
H -1.1977 -0.0441 -1.1929
H 1.4478 -1.3921 -0.5480
C -1.2304 -0.4566 1.4417
C -0.7664 1.9882 0.5761
H 0.8830 -0.7335 1.5743
H 0.8130 4.0214 0.0137
N 0.7401 3.2549 -1.9659
C -1.0836 1.0379 1.7284

Structure: C1C[C@@H]2CCC[C@@H]3CNN[C@@H]3C[C@@H]2C1